Bond dissociation enthalpies, calculated (isolated molecules, 298.15 K, from a machine-learned potential, ±0.02 eV):

C=CN1CCOC(S)C1:

bond: radicals formed | bond dissociation enthalpy (eV)
C-S: C=CN1C[CH]OCC1 + [SH] (sulfanyl radical) | 3.196
S-H: C=CN1CCOC([S])C1 + [H] (hydrogen atom) | 3.818
C-H: C=CN1[CH]C(S)OCC1 + [H] (hydrogen atom) | 3.927
C-H: C=CN1[CH]COC(S)C1 + [H] (hydrogen atom) | 4.041
C-H: C=CN1CCO[C](S)C1 + [H] (hydrogen atom) | 4.097
C-N: [CH]=C (vinyl radical) + SC1C[N]CCO1 | 4.216
C-H: C=CN1C[CH]OC(S)C1 + [H] (hydrogen atom) | 4.268
C-H: C=[C]N1CCOC(S)C1 + [H] (hydrogen atom) | 4.706
C-H: [CH]=CN1CCOC(S)C1 + [H] (hydrogen atom) | 4.961

CC(=O)Nc1ccnc(C)n1:

C-C: [CH3] (methyl radical) + Cc1nccc(N[C]=O)n1 | 3.863
C-N: C[C]=O (acetyl radical) + Cc1nccc([NH])n1 | 3.939
C-H: [CH2]c1nccc(NC(C)=O)n1 + [H] (hydrogen atom) | 4.022
C-H: [CH2]C(=O)Nc1ccnc(C)n1 + [H] (hydrogen atom) | 4.248
C-C: CC(=O)Nc1ccn[c]n1 + [CH3] (methyl radical) | 4.453
N-H: CC(=O)[N]c1ccnc(C)n1 + [H] (hydrogen atom) | 4.594
C-H: CC(=O)Nc1c[c]nc(C)n1 + [H] (hydrogen atom) | 4.645
C-N: CC([NH])=O + Cc1n[c]ccn1 | 4.825
C-H: CC(=O)Nc1[c]cnc(C)n1 + [H] (hydrogen atom) | 5.008

NCNC(=O)Cc1ccc(N)cc1:

C-C: NCN[C]=O + [CH2]c1ccc(N)cc1 | 3.298
C-N: [NH2] (amino radical) + [CH2]NC(=O)Cc1ccc(N)cc1 | 3.587
C-H: NCNC(=O)[CH]c1ccc(N)cc1 + [H] (hydrogen atom) | 3.805
N-H: [NH]c1ccc(CC(=O)NCN)cc1 + [H] (hydrogen atom) | 3.954
C-N: [CH2]N + [NH]C(=O)Cc1ccc(N)cc1 | 4.058
C-H: N[CH]NC(=O)Cc1ccc(N)cc1 + [H] (hydrogen atom) | 4.062
C-N: [NH]CN + Nc1ccc(C[C]=O)cc1 | 4.271
C-C: [CH2]C(=O)NCN + Nc1cc[c]cc1 | 4.396
N-H: [NH]CNC(=O)Cc1ccc(N)cc1 + [H] (hydrogen atom) | 4.432
C-N: NCNC(=O)Cc1cc[c]cc1 + [NH2] (amino radical) | 4.537
N-H: NC[N]C(=O)Cc1ccc(N)cc1 + [H] (hydrogen atom) | 4.713
C-H: NCNC(=O)Cc1[c]cc(N)cc1 + [H] (hydrogen atom) | 4.883
C-H: NCNC(=O)Cc1c[c]c(N)cc1 + [H] (hydrogen atom) | 4.911

NC(=O)c1ccc2ccc(C3CC3)cc2n1:

C-H: NC(=O)c1ccc2ccc([C]3CC3)cc2n1 + [H] (hydrogen atom) | 4.206
C-C: N[C]=O + [c]1ccc2ccc(C3CC3)cc2n1 | 4.291
C-N: [NH2] (amino radical) + O=[C]c1ccc2ccc(C3CC3)cc2n1 | 4.541
C-H: NC(=O)c1ccc2ccc(C3[CH]C3)cc2n1 + [H] (hydrogen atom) | 4.698
C-H: NC(=O)c1ccc2c[c]c(C3CC3)cc2n1 + [H] (hydrogen atom) | 4.870
C-H: NC(=O)c1c[c]c2ccc(C3CC3)cc2n1 + [H] (hydrogen atom) | 4.879
C-H: NC(=O)c1ccc2[c]cc(C3CC3)cc2n1 + [H] (hydrogen atom) | 4.897
C-C: NC(=O)c1ccc2cc[c]cc2n1 + [CH]1CC1 | 4.918
C-H: NC(=O)c1ccc2ccc(C3CC3)[c]c2n1 + [H] (hydrogen atom) | 4.968
C-H: NC(=O)c1[c]cc2ccc(C3CC3)cc2n1 + [H] (hydrogen atom) | 5.018
N-H: [NH]C(=O)c1ccc2ccc(C3CC3)cc2n1 + [H] (hydrogen atom) | 5.025

CC(C)(C)CC(C)(C)C=O:

C-C: [CH2]C(C)(C)C + C[C](C)C=O | 3.131
C-C: C[C](C=O)CC(C)(C)C + [CH3] (methyl radical) | 3.187
C-C: C[C](C)CC(C)(C)C + [CH]=O (formyl radical) | 3.373
C-C: C[C](C)C (tert-butyl radical) + [CH2]C(C)(C)C=O | 3.577
C-C: [CH3] (methyl radical) + C[C](C)CC(C)(C)C=O | 3.615
C-H: CC(C)(C)CC(C)(C)[C]=O + [H] (hydrogen atom) | 3.863
C-H: CC(C)(C)[CH]C(C)(C)C=O + [H] (hydrogen atom) | 4.249
C-H: [CH2]C(C)(C)CC(C)(C)C=O + [H] (hydrogen atom) | 4.376
C-H: [CH2]C(C)(C=O)CC(C)(C)C + [H] (hydrogen atom) | 4.398

O=c1ccoc([SiH3])c1:

Si-H: O=c1ccoc([SiH2])c1 + [H] (hydrogen atom) | 3.945
C-Si: O=c1c[c]occ1 + [SiH3] | 4.235
C-H: O=c1c[c]oc([SiH3])c1 + [H] (hydrogen atom) | 4.863
C-H: O=c1[c]c([SiH3])occ1 + [H] (hydrogen atom) | 4.985
C-H: O=c1[c]coc([SiH3])c1 + [H] (hydrogen atom) | 5.035

CC(=O)Oc1csc([N+](=O)[O-])n1:

C-N: CC(=O)Oc1cs[c]n1 + O=[N+][O-] | 2.858
C-O: C[C]=O (acetyl radical) + [O]c1csc([N+](=O)[O-])n1 | 3.240
C-C: [CH3] (methyl radical) + O=[C]Oc1csc([N+](=O)[O-])n1 | 4.171
C-H: [CH2]C(=O)Oc1csc([N+](=O)[O-])n1 + [H] (hydrogen atom) | 4.262
C-O: CC([O])=O + O=[N+]([O-])c1n[c]cs1 | 4.462
C-H: CC(=O)Oc1[c]sc([N+](=O)[O-])n1 + [H] (hydrogen atom) | 5.133

CSc1ccc(S)cn1:

C-S: [CH3] (methyl radical) + [S]c1ccc(S)cn1 | 3.122
S-H: CSc1ccc([S])cn1 + [H] (hydrogen atom) | 3.385
C-S: C[S] + Sc1cc[c]nc1 | 3.677
C-S: CSc1cc[c]cn1 + [SH] (sulfanyl radical) | 3.828
C-H: [CH2]Sc1ccc(S)cn1 + [H] (hydrogen atom) | 4.100
C-H: CSc1ccc(S)[c]n1 + [H] (hydrogen atom) | 4.661
C-H: CSc1c[c]c(S)cn1 + [H] (hydrogen atom) | 4.882
C-H: CSc1[c]cc(S)cn1 + [H] (hydrogen atom) | 4.913